# Calculated reaction energies (isolated molecules, 298.15 K, machine-learned potential, ±0.8 kcal/mol)

reaction: heat of reaction (kcal/mol)
CN(C)COCS + chlorine (ClCl) -> CN(C)C(Cl)OCS + hydrogen chloride (Cl): -36.8
CN(C)COCS + chlorine (ClCl) -> CN(C)COC(S)Cl + hydrogen chloride (Cl): -29.9
NCCNC(=O)OCC=O + water (O) -> NCCNC(=O)O + O=CCO: -0.4
NCCNC(=O)OCC=O + hydroxylamine (NO) -> NCCNC(=O)OCC=NO + water (O): -13.7
NCCNC(=O)OCC=O + chlorine (ClCl) -> NC(Cl)CNC(=O)OCC=O + hydrogen chloride (Cl): -36.1
NCCNC(=O)OCC=O + chlorine (ClCl) -> NCC(Cl)NC(=O)OCC=O + hydrogen chloride (Cl): -34.0
COC(=O)C1CCCC1N[N+](=O)[O-] + chlorine (ClCl) -> COC(=O)C1CC(Cl)CC1N[N+](=O)[O-] + hydrogen chloride (Cl): -29.8
COC(=O)C1CCCC1N[N+](=O)[O-] + chlorine (ClCl) -> COC(=O)C1CCCC1(Cl)N[N+](=O)[O-] + hydrogen chloride (Cl): -30.8
COC(=O)C1CCCC1N[N+](=O)[O-] + methane (C) -> CC1CCCC1N[N+](=O)[O-] + methyl formate (COC=O): 10.0
COC(=O)C1CCCC1N[N+](=O)[O-] + water (O) -> methanol (CO) + O=C(O)C1CCCC1N[N+](=O)[O-]: 5.4
C=Cc1ccc(SC)cn1 + hydrogen chloride (Cl) -> CSc1ccc(CCCl)nc1: -12.6
C=Cc1ccc(SC)cn1 + nitric acid (O[N+](=O)[O-]) -> C=Cc1ccc(SC)c([N+](=O)[O-])n1 + water (O): -26.2
C=Cc1ccc(SC)cn1 + 1,3-butadiene (C=CC=C) -> CSc1ccc(C2CC=CCC2)nc1: -37.3
C=Cc1ccc(SC)cn1 + hydrogen ([H][H]) -> CCc1ccc(SC)cn1: -28.1
COC(=O)CNc1cccc(C(C)(C)C)c1 + chlorine (ClCl) -> COC(=O)CNc1cccc(C(C)(C)C)c1Cl + hydrogen chloride (Cl): -26.2
COC(=O)CNc1cccc(C(C)(C)C)c1 + chlorine (ClCl) -> COC(=O)CNc1cccc(C(C)(C)CCl)c1 + hydrogen chloride (Cl): -28.6
COC(=O)CNc1cccc(C(C)(C)C)c1 + water (O) -> CC(C)(C)c1cccc(NCC(=O)O)c1 + methanol (CO): 5.2
COC(=O)CNc1cccc(C(C)(C)C)c1 + nitric acid (O[N+](=O)[O-]) -> COC(=O)CNc1cc([N+](=O)[O-])cc(C(C)(C)C)c1 + water (O): -32.2
COC(=O)c1ccc2cccc(C(N)=O)c2c1 + nitric acid (O[N+](=O)[O-]) -> COC(=O)c1ccc2cc([N+](=O)[O-])cc(C(N)=O)c2c1 + water (O): -29.7
COC(=O)c1ccc2cccc(C(N)=O)c2c1 + methane (C) -> methyl formate (COC=O) + Cc1ccc2cccc(C(N)=O)c2c1: 9.3
COC(=O)c1ccc2cccc(C(N)=O)c2c1 + water (O) -> methanol (CO) + NC(=O)c1cccc2ccc(C(=O)O)cc12: 5.0
COC(=O)c1ccc2cccc(C(N)=O)c2c1 + chlorine (ClCl) -> NC(=O)c1cccc2ccc(C(=O)OCCl)cc12 + hydrogen chloride (Cl): -28.4